## Bond strengths, computed (gas phase, 298.15 K, ±0.5 kcal/mol)

### CNCSC

bond,radicals formed,bond dissociation enthalpy (kcal/mol)
N-H,C[N]CSC + [H] (hydrogen atom),95.1
C-H,[CH2]NCSC + [H] (hydrogen atom),93.4
C-H,[CH2]SCNC + [H] (hydrogen atom),93.1
C-H,CN[CH]SC + [H] (hydrogen atom),89.3
C-N,[CH3] (methyl radical) + CSC[NH],82.2
C-N,C[NH] + [CH2]SC,76.4
C-S,CNC[S] + [CH3] (methyl radical),73.1
C-S,[CH2]NC + C[S],66.7

### O=C(C=CCF)CS

bond,radicals formed,bond dissociation enthalpy (kcal/mol)
C-H,O=C([C]=CCF)CS + [H] (hydrogen atom),112.1
C-H,O=C(C=[C]CF)CS + [H] (hydrogen atom),110.2
C-C,[CH]=CC(=O)CS + [CH2]F,102.6
C-C,O=[C]CS + [CH]=CCF,97.2
C-F,[CH2]C=CC(=O)CS + [F] (fluorine atom),94.3
S-H,O=C(C=CCF)C[S] + [H] (hydrogen atom),87.5
C-H,O=C(C=C[CH]F)CS + [H] (hydrogen atom),81.0
C-H,O=C([CH]S)C=CCF + [H] (hydrogen atom),80.3
C-C,O=[C]C=CCF + [CH2]S,77.0
C-S,[CH2]C(=O)C=CCF + [SH] (sulfanyl radical),67.7

### NCc1csc(-c2ccccc2)n1

bond,radicals formed,bond dissociation enthalpy (kcal/mol)
C-C,NCc1cs[c]n1 + [c]1ccccc1 (phenyl radical),119.3
C-H,NCc1[c]sc(-c2ccccc2)n1 + [H] (hydrogen atom),118.4
C-H,NCc1csc(-c2[c]cccc2)n1 + [H] (hydrogen atom),113.4
C-H,NCc1csc(-c2cc[c]cc2)n1 + [H] (hydrogen atom),113.0
C-H,NCc1csc(-c2c[c]ccc2)n1 + [H] (hydrogen atom),112.8
N-H,[NH]Cc1csc(-c2ccccc2)n1 + [H] (hydrogen atom),99.9
C-C,[CH2]N + [c]1csc(-c2ccccc2)n1,99.2
C-H,N[CH]c1csc(-c2ccccc2)n1 + [H] (hydrogen atom),81.7
C-N,[NH2] (amino radical) + [CH2]c1csc(-c2ccccc2)n1,74.4

### CC(=O)NCC(=O)CC(N)=O

bond,radicals formed,bond dissociation enthalpy (kcal/mol)
N-H,CC(=O)NCC(=O)CC([NH])=O + [H] (hydrogen atom),113.7
N-H,CC(=O)[N]CC(=O)CC(N)=O + [H] (hydrogen atom),108.3
C-N,CC(=O)NCC(=O)C[C]=O + [NH2] (amino radical),100.6
C-H,[CH2]C(=O)NCC(=O)CC(N)=O + [H] (hydrogen atom),98.4
C-N,C[C]=O (acetyl radical) + [NH]CC(=O)CC(N)=O,96.7
C-H,CC(=O)NCC(=O)[CH]C(N)=O + [H] (hydrogen atom),92.0
C-N,CC([NH])=O + [CH2]C(=O)CC(N)=O,89.8
C-C,[CH3] (methyl radical) + NC(=O)CC(=O)CN[C]=O,89.0
C-C,CC(=O)NC[C]=O + [CH2]C(N)=O,82.9
C-C,[CH2]C(=O)CNC(C)=O + N[C]=O,81.0
C-H,CC(=O)N[CH]C(=O)CC(N)=O + [H] (hydrogen atom),79.2
C-C,[CH2]NC(C)=O + NC(=O)C[C]=O,79.1

### CC1CC(Br)CCC1=O

bond,radicals formed,bond dissociation enthalpy (kcal/mol)
C-H,[CH2]C1CC(Br)CCC1=O + [H] (hydrogen atom),102.1
C-H,CC1C[C](Br)CCC1=O + [H] (hydrogen atom),98.2
C-H,CC1[CH]C(Br)CCC1=O + [H] (hydrogen atom),96.2
C-H,CC1CC(Br)[CH]CC1=O + [H] (hydrogen atom),95.8
C-H,CC1CC(Br)C[CH]C1=O + [H] (hydrogen atom),92.8
C-H,C[C]1CC(Br)CCC1=O + [H] (hydrogen atom),88.5
C-C,[CH3] (methyl radical) + O=C1[CH]CC(Br)CC1,82.7
C-Br,CC1C[CH]CCC1=O + [Br] (bromine atom),71.8

### O=C(O)N(CO)c1ccc(F)cc1

bond,radicals formed,bond dissociation enthalpy (kcal/mol)
C-F,O=C(O)N(CO)c1cc[c]cc1 + [F] (fluorine atom),126.5
C-H,O=C(O)N(CO)c1c[c]c(F)cc1 + [H] (hydrogen atom),115.3
C-H,O=C(O)N(CO)c1[c]cc(F)cc1 + [H] (hydrogen atom),114.8
O-H,[O]C(=O)N(CO)c1ccc(F)cc1 + [H] (hydrogen atom),108.9
C-O,O=[C]N(CO)c1ccc(F)cc1 + [OH] (hydroxyl radical),108.6
O-H,[O]CN(C(=O)O)c1ccc(F)cc1 + [H] (hydrogen atom),107.9
C-N,O=C(O)[N]CO + Fc1cc[c]cc1,106.5
C-H,O=C(O)N([CH]O)c1ccc(F)cc1 + [H] (hydrogen atom),97.2
C-O,[CH2]N(C(=O)O)c1ccc(F)cc1 + [OH] (hydroxyl radical),94.3
C-N,O=[C]O + OC[N]c1ccc(F)cc1,87.2
C-N,O=C(O)[N]c1ccc(F)cc1 + [CH2]O,82.4